## Calculated bond strengths (isolated molecules, 298.15 K, some bonds left out, machine-learned potential, ±0.02 eV)

### CC(=O)CC(=S)OCC=O

bond: radicals formed, bond dissociation enthalpy (eV)
C-H: [CH2]C(=O)CC(=S)OCC=O + [H], 4.241
C-O: CC(=O)C[C]=S + [O]CC=O, 4.129
C-H: CC(=O)CC(=S)OC[C]=O + [H], 3.912
C-H: CC(=O)CC(=S)O[CH]C=O + [H], 3.909
C-H: CC(=O)[CH]C(=S)OCC=O + [H], 3.835
C-C: [CH3] + O=[C]CC(=S)OCC=O, 3.698
C-C: [CH2]C(C)=O + O=CCO[C]=S, 3.663
C-C: [CH2]OC(=S)CC(C)=O + [CH]=O, 3.527
C-C: C[C]=O + [CH2]C(=S)OCC=O, 3.125
C-O: CC(=O)CC([O])=S + [CH2]C=O, 2.423

### FCC1C=C1OC(F)(F)F

C-F: FCC1C=C1O[C](F)F + [F], 5.546
C-H: FCC1[C]=C1OC(F)(F)F + [H], 4.964
C-F: [F] + [CH2]C1C=C1OC(F)(F)F, 4.713
C-O: FCC1[C]=C1 + [O]C(F)(F)F, 4.497
C-H: FC[C]1C=C1OC(F)(F)F + [H], 4.283
C-H: F[CH]C1C=C1OC(F)(F)F + [H], 4.215
C-C: [CH2]F + FC(F)(F)OC1=C[CH]1, 3.766